# Proton affinities, computed (isolated molecules, 298.15 K, from a machine-learned potential, ±0.4 kcal/mol)

## CC#CC=CS

ion formed,atom,proton affinity (kcal/mol)
CC#CC=C[SH2+],S,185.2

## C[Si](C)(C)C=CS

ion formed,atom,proton affinity (kcal/mol)
C[Si](C)(C)C=C[SH2+],S,188.5

## FC(F)C=CS

ion formed,atom,proton affinity (kcal/mol)
FC(F)C=C[SH2+],S,176.6

## OCCC=CS

ion formed,atom,proton affinity (kcal/mol)
[OH2+]CCC=CS,O,197.7
OCCC=C[SH2+],S,190.8

## SC=CS

ion formed,atom,proton affinity (kcal/mol)
SC=C[SH2+],S,183.9

## SC=Cc1ccco1

ion formed,atom,proton affinity (kcal/mol)
[SH2+]C=Cc1ccco1,S,191.7